Computed tautomers (gas phase, 298.15 K, ±0.5 kcal/mol)

tautomer A,tautomer B,ΔH (A to B) (kcal/mol),ΔG (A to B) (kcal/mol),B at equilibrium (%)
NC(O)=C1COC(Br)C1,NC(=O)C1COC(Br)C1,-23.5,-23.6,>99
N=C(O)C1COC(Br)C1,NC(=O)C1COC(Br)C1,-12.1,-12.8,>99
N=C(O)C1COC(=C(O)O)C1,NC(=O)C1COC(C(=O)O)C1,-36.8,-36.1,>99
N=C(O)C1COC(C(=O)O)C1,NC(=O)C1COC(C(=O)O)C1,-13.3,-12.9,>99
NC(=O)C1COC(=C(O)O)C1,NC(=O)C1COC(C(=O)O)C1,-24.4,-23.0,>99
NC(O)=C1COC(C(=O)O)C1,NC(=O)C1COC(C(=O)O)C1,-24.2,-23.1,>99
NC(=O)C1COC(=C(O)OO)C1,NC(=O)C1COC(C(=O)OO)C1,-22.1,-20.4,>99
N=C(O)C1COC(C(=O)OO)C1,NC(=O)C1COC(C(=O)OO)C1,-12.7,-12.3,>99
NC(O)=C1COC(C(=O)OO)C1,NC(=O)C1COC(C(=O)OO)C1,-23.8,-23.4,>99
NC(O)=C1COC(=C(O)OO)C1,NC(=O)C1COC(C(=O)OO)C1,-45.8,-44.0,>99
NC(O)=C1COC(=C(N)O)C1,NC(=O)C1COC(C(N)=O)C1,-50.2,-48.6,>99
NC(=O)C1COC(=C(N)O)C1,NC(=O)C1COC(C(N)=O)C1,-25.4,-24.5,>99
NC(=O)C1CC(=C(N)O)CO1,NC(=O)C1COC(C(N)=O)C1,-24.1,-22.7,>99
N=C(O)C1CC(C(N)=O)CO1,NC(=O)C1COC(C(N)=O)C1,-13.3,-12.2,>99